# Reaction enthalpies from bond strengths, calculated (isolated molecules, 298.15 K, bond dissociation enthalpies in kJ/mol, machine-learned potential, ±3 kJ/mol)

COC(=O)CNC(=O)C(CC(C)=O)C(=O)O + Cl -> COC(=O)CNC(=O)C(Cl)C(=O)O + CC(C)=O; broken C-C in COC(=O)CNC(=O)C(CC(C)=O)C(=O)O 336.4, Cl-H in Cl 431.1; formed C-Cl in COC(=O)CNC(=O)C(Cl)C(=O)O 290.0, C-H in CC(C)=O 403.2; ΔH 767.5 - 693.2 = 74.3 kJ/mol

COC(=O)CNC(=O)C(CC(F)(F)F)SC + C -> CC + CSC(CC(F)(F)F)C(=O)NCC(=O)O; broken C-O in COC(=O)CNC(=O)C(CC(F)(F)F)SC 375.4, C-H in C 438.0; formed C-C in CC 376.5, O-H in CSC(CC(F)(F)F)C(=O)NCC(=O)O 465.6; ΔH 813.4 - 842.1 = -28.7 kJ/mol